# Giraffe cut from silicon, H92Si73, heated, 1.5 ps at each temperature, calculated

temperature (K)  bonds left from before heating  pieces  outcome
300              100%                            1       holds its shape
700              100%                            1       holds its shape
1100             100%                            1       holds its shape
1600             100%                            1       bends but holds
2200             98%                             1       holds its shape

---

# Letter cut from gold, Au34

Root-mean-square spreads of the atoms along three axes (Å): as cut 3.9 × 3.8 × 1.0, relaxed 3.4 × 2.5 × 1.5

Energy released: 16.2 eV, error not measured

As cut (Å):
Au -4.05 -2.01 -2.05
Au -4.08 -2.04 1.99
Au -4.05 -2.01 6.05
Au -4.05 -2.04 10.13
Au -4.00 0.02 0.05
Au -4.04 0.00 4.02
Au -4.03 -0.00 8.10
Au -4.05 -0.01 12.12
Au -2.04 -2.04 -0.03
Au -2.01 -1.99 4.02
Au -1.99 -2.04 8.12
Au -2.00 0.02 -2.00
Au -2.00 -0.00 2.03
Au -1.99 0.02 6.04
Au -2.00 -0.01 10.10
Au 0.00 -2.06 6.06
Au -0.01 0.05 4.05
Au 0.00 -0.01 8.10
Au 2.05 -2.02 4.04
Au 2.02 -1.98 8.07
Au 2.04 -0.02 6.06
Au 4.05 -1.99 2.02
Au 4.04 -2.01 6.08
Au 4.06 -2.01 10.09
Au 4.03 0.01 0.01
Au 4.06 0.00 4.04
Au 4.04 0.04 8.11
Au 6.07 -2.02 0.05
Au 6.13 -2.01 4.07
Au 6.06 -2.06 8.08
Au 6.05 -0.02 -2.04
Au 6.09 0.02 2.03
Au 6.05 -0.01 6.10
Au 6.05 -0.01 10.11

Relaxed (Å):
Au -2.78 -1.63 0.22
Au -3.35 -2.21 2.81
Au -3.90 -2.55 5.45
Au -4.08 -0.52 7.19
Au -3.71 0.35 1.84
Au -4.07 -0.06 4.47
Au -3.04 1.86 6.11
Au -3.95 1.73 8.66
Au -0.84 -2.71 1.76
Au -1.46 -3.21 4.42
Au -1.63 -1.59 6.61
Au -1.03 0.04 1.53
Au -2.00 1.47 3.65
Au -0.45 1.10 5.84
Au -1.61 0.57 8.24
Au 0.57 -3.09 6.21
Au 0.65 0.99 3.39
Au 0.75 -0.64 7.60
Au 1.05 -3.26 3.56
Au 2.54 -2.72 7.99
Au 2.18 0.85 5.64
Au 3.47 -2.75 2.66
Au 3.11 -3.23 5.32
Au 4.62 -1.83 9.50
Au 1.41 -1.12 1.76
Au 3.25 0.42 3.24
Au 3.37 -0.06 7.82
Au 6.00 -2.60 1.69
Au 5.61 -2.60 4.37
Au 5.08 -2.36 6.92
Au 4.02 -0.76 0.94
Au 5.83 -0.24 3.01
Au 4.85 0.13 5.47
Au 6.04 -0.03 7.93